Geometry and vibrations, calculated (isolated molecules, Å, at the energy minimum)

C=C/C=C\C=C=O, C6H6O

13
C6H6O
H 1.365 -1.230 -0.766
O -3.587 -1.431 1.686
C 0.636 -0.542 -0.355
C -0.491 -1.064 0.167
C -1.579 -0.304 0.760
H -0.613 -2.139 0.151
C 2.105 1.335 -0.950
H -1.574 0.773 0.828
H 2.845 0.664 -1.365
C 0.967 0.867 -0.419
C -2.649 -0.902 1.254
H 0.256 1.577 -0.014
H 2.318 2.393 -0.979

Frequencies (harmonic, cm-1): 73, 117, 126, 221, 346, 361, 513, 590, 592, 678, 679, 796, 919, 924, 965, 1016, 1037, 1135, 1191, 1274, 1326, 1344, 1413, 1491, 1636, 1684, 2179, 3148, 3161, 3168, 3186, 3218, 3245
Zero-point energy: 62.5 kcal/mol
Entropy at 298.15 K (vibrations below 60 cm^-1 counted as 60): 354.6 J/(mol K)
Rotational constants (GHz): 15.152, 0.989, 0.928

C=C[C@H](N/C=C\OC(F)(F)F)c1ccco1, C10H10F3NO2

26
C10H10F3NO2
H -3.275 -0.295 0.275
N 0.358 1.286 -0.456
C -2.216 -2.278 0.486
H 1.159 0.677 -0.563
H -2.898 -2.913 1.022
H -0.739 2.214 1.077
C -1.281 -0.535 -0.551
C 2.542 -0.214 2.341
C -0.812 0.755 -1.146
H 1.292 1.631 -2.732
C 0.521 1.085 -3.256
O 2.255 0.836 1.552
F 2.612 0.125 3.631
H -1.628 1.471 -1.007
H -0.394 -3.513 0.114
O -0.393 -1.567 -0.587
C 0.170 1.670 0.861
C -0.979 -2.615 0.052
H 0.938 1.866 2.847
H 0.637 0.942 -4.320
C 1.046 1.482 1.847
F 1.639 -1.189 2.243
C -0.549 0.612 -2.623
H -1.312 0.074 -3.171
F 3.716 -0.693 1.971
C -2.412 -0.912 0.095

Frequencies (harmonic, cm-1): 15, 23, 33, 51, 53, 84, 130, 140, 187, 215, 265, 289, 377, 408, 423, 443, 539, 550, 576, 607, 608, 630, 675, 702, 728, 745, 752, 767, 820, 830, 878, 891, 899, 924, 939, 953, 988, 1017, 1029, 1047, 1080, 1103, 1176, 1186, 1189, 1210, 1228, 1259, 1265, 1268, 1303, 1308, 1324, 1343, 1409, 1423, 1448, 1494, 1548, 1637, 1692, 1740, 3036, 3156, 3171, 3200, 3251, 3252, 3255, 3268, 3294, 3544
Zero-point energy: 120.5 kcal/mol
Entropy at 298.15 K (vibrations below 60 cm^-1 counted as 60): 521.1 J/(mol K)
Rotational constants (GHz): 0.739, 0.353, 0.292

CO[C@H]1C[C@]1(C)OC(=O)c1c(C#N)nsc1C, C11H12N2O3S

29
C11H12N2O3S
C 1.758 -1.271 -0.749
H 3.030 0.086 -3.388
H 1.799 0.792 -2.304
H 1.740 1.763 0.105
C 2.207 -0.133 -2.713
C -0.719 0.299 0.238
C -1.588 -1.824 2.416
C 2.226 -1.664 0.617
H 1.417 -0.651 -3.261
C -2.436 -0.814 1.846
O 2.729 -0.960 -1.685
C -3.134 0.920 0.507
H 3.257 0.854 0.104
H -4.190 2.528 -0.424
H 0.876 -1.769 -1.142
N -3.696 -0.778 2.245
C 1.539 -0.347 0.413
H -3.084 1.644 -1.493
C 2.280 0.944 0.575
C -2.053 0.136 0.853
H 1.679 -2.437 1.135
S -4.465 0.417 1.433
N -0.924 -2.657 2.867
H 3.291 -1.623 0.794
O -0.517 0.935 -0.768
O 0.215 -0.345 0.945
C -3.224 2.031 -0.486
H -2.434 2.757 -0.310
H 2.421 1.166 1.632

Frequencies (harmonic, cm-1): 19, 38, 64, 80, 101, 120, 129, 134, 162, 168, 191, 207, 215, 247, 250, 266, 330, 372, 396, 426, 443, 446, 458, 505, 541, 551, 565, 642, 697, 726, 793, 803, 814, 857, 867, 922, 963, 968, 1028, 1034, 1048, 1075, 1078, 1102, 1132, 1144, 1188, 1193, 1210, 1237, 1266, 1318, 1345, 1410, 1412, 1421, 1424, 1427, 1475, 1480, 1491, 1493, 1498, 1500, 1517, 1520, 1565, 1769, 2292, 3017, 3050, 3056, 3088, 3111, 3127, 3136, 3142, 3143, 3150, 3151, 3251
Zero-point energy: 137.2 kcal/mol
Entropy at 298.15 K (vibrations below 60 cm^-1 counted as 60): 559.2 J/(mol K)
Rotational constants (GHz): 0.783, 0.271, 0.220

CO[C@H]1C[C@@]1(C)OC(=O)c1c(C#N)nsc1C, C11H12N2O3S

29
C11H12N2O3S
C 0.555 0.930 2.361
C 0.812 -0.498 -1.548
C -0.176 0.458 -2.136
H -0.701 0.147 -3.033
C -0.059 -0.290 1.956
C 1.307 0.739 -2.231
H -0.881 -2.973 2.603
H -1.657 -2.456 4.110
N 0.459 1.247 3.641
O -0.934 1.185 -1.233
O 0.932 -0.393 -0.137
C 1.211 1.863 1.487
C -0.659 -0.900 3.035
H 0.325 -2.574 -1.736
C 1.053 -1.862 -2.115
C -1.438 -2.172 3.083
S -0.380 0.066 4.404
H 1.687 1.513 -1.579
H 0.974 -1.822 -3.201
H -1.584 2.602 -2.603
H 2.058 -2.199 -1.861
H -1.729 3.006 -0.878
H 1.796 0.630 -3.188
O -0.969 -1.581 0.187
H -0.136 3.050 -1.664
C -1.098 2.537 -1.627
H -2.371 -2.055 2.535
N 1.714 2.636 0.787
C -0.113 -0.833 0.582

Frequencies (harmonic, cm-1): 32, 35, 79, 97, 100, 108, 111, 147, 164, 180, 195, 209, 222, 231, 257, 268, 328, 344, 382, 416, 435, 450, 501, 511, 540, 550, 580, 642, 694, 714, 791, 798, 845, 861, 872, 891, 964, 970, 1029, 1037, 1049, 1055, 1067, 1100, 1122, 1151, 1185, 1199, 1210, 1251, 1274, 1307, 1323, 1405, 1412, 1421, 1428, 1430, 1478, 1481, 1489, 1492, 1499, 1501, 1512, 1521, 1571, 1785, 2292, 3015, 3047, 3055, 3085, 3119, 3123, 3136, 3141, 3144, 3146, 3148, 3245
Zero-point energy: 137.2 kcal/mol
Entropy at 298.15 K (vibrations below 60 cm^-1 counted as 60): 555.6 J/(mol K)
Rotational constants (GHz): 0.722, 0.325, 0.269

CCCN(C=O)C[S@](C)=O, C6H13NO2S

23
C6H13NO2S
O -1.882 0.394 -2.272
C -1.255 -0.634 0.109
H -1.431 -2.347 -3.145
H -1.806 0.163 0.607
H 0.594 2.997 0.700
H -1.361 -1.569 0.660
S -2.118 -0.846 -1.488
C 1.228 1.543 2.161
H -0.036 -1.663 -2.270
H 1.101 2.209 3.013
H 2.086 -0.888 0.142
H -0.697 1.988 1.298
O 0.800 -2.434 0.445
H 1.565 1.084 -0.544
C 0.352 1.975 0.994
N 0.133 -0.297 -0.003
H 0.981 0.534 2.490
H -1.010 -2.961 -1.513
C 0.518 1.093 -0.237
C -1.030 -2.093 -2.168
H -0.071 1.466 -1.071
C 1.057 -1.268 0.210
H 2.282 1.555 1.881

Frequencies (harmonic, cm-1): 37, 50, 82, 108, 148, 184, 214, 240, 257, 291, 308, 348, 359, 404, 456, 530, 638, 666, 708, 788, 860, 900, 902, 924, 957, 995, 1028, 1053, 1102, 1114, 1136, 1190, 1258, 1304, 1315, 1316, 1340, 1380, 1403, 1423, 1425, 1438, 1443, 1468, 1474, 1494, 1503, 1512, 1516, 1738, 3005, 3037, 3043, 3050, 3056, 3065, 3082, 3112, 3122, 3124, 3135, 3157, 3166
Zero-point energy: 121.3 kcal/mol
Entropy at 298.15 K (vibrations below 60 cm^-1 counted as 60): 453.1 J/(mol K)
Rotational constants (GHz): 1.655, 0.798, 0.607

C=C/C=C/c1cccc(-c2cccs2)c1, C14H12S

27
C14H12S
C 2.195 -0.905 0.843
C -2.253 0.538 -0.926
C -0.813 -2.862 -0.241
C 0.855 -1.204 0.338
H -3.518 -0.444 -2.372
S -2.153 2.127 -0.266
H 3.880 2.606 1.962
H 4.650 -0.357 1.758
C -3.287 0.456 -1.824
C -3.990 1.680 -1.979
C 0.456 -2.538 0.225
H -3.815 3.695 -1.111
H 1.144 -3.322 0.514
H -1.113 -3.898 -0.312
C 4.014 0.518 1.679
H 2.852 -1.761 0.959
C -3.481 2.675 -1.195
H -4.828 1.816 -2.644
H 2.038 1.185 1.107
H 0.260 0.832 -0.015
H 5.503 1.836 2.396
C -1.319 -0.517 -0.518
C -0.044 -0.205 -0.050
C -1.701 -1.862 -0.604
C 2.669 0.306 1.185
C 4.494 1.718 2.032
H -2.696 -2.115 -0.942

Frequencies (harmonic, cm-1): 23, 43, 59, 91, 125, 136, 163, 252, 269, 299, 314, 343, 395, 446, 492, 523, 565, 606, 621, 626, 665, 698, 705, 707, 764, 801, 842, 867, 872, 894, 904, 916, 919, 923, 963, 969, 992, 1014, 1024, 1031, 1072, 1101, 1113, 1182, 1191, 1209, 1249, 1280, 1308, 1313, 1317, 1341, 1352, 1383, 1452, 1463, 1483, 1521, 1574, 1620, 1650, 1651, 1690, 3142, 3146, 3153, 3160, 3177, 3183, 3190, 3204, 3213, 3227, 3244, 3255
Zero-point energy: 133.9 kcal/mol
Entropy at 298.15 K (vibrations below 60 cm^-1 counted as 60): 487.8 J/(mol K)
Rotational constants (GHz): 0.853, 0.292, 0.220